## Calculated geometry (isolated molecules, Å, at the energy minimum)

36
C14H12ClN3O5S
Cl 4.64 1.62 0.25
O -0.70 -1.66 2.90
H -0.13 6.00 -3.84
O -0.30 -2.00 -0.17
C -1.33 -3.96 3.06
C 0.42 3.45 -2.78
N -2.30 -3.65 4.08
H -1.82 6.16 -5.87
C 3.08 1.16 -0.31
H -1.25 -4.39 5.73
C -1.50 5.27 -5.35
H -2.77 -2.79 3.81
O 1.43 -2.06 1.27
C 1.36 -0.27 -0.26
H -0.71 -4.80 3.39
N 0.64 0.39 -1.16
H 1.54 -3.62 2.53
C -0.63 5.17 -4.31
H -2.44 -3.15 6.10
H 0.54 -3.93 1.09
O 1.05 4.22 -2.10
N 2.56 0.05 0.20
C 0.72 -1.53 0.27
C -0.44 -2.81 2.64
C -1.67 -3.45 5.39
H -0.88 -2.69 5.39
C 0.80 -3.19 1.85
H 2.88 2.86 -1.63
S -2.11 3.73 -5.82
H -1.84 -4.30 2.15
C 2.44 1.96 -1.25
H -1.26 1.86 -4.50
C -1.20 2.93 -4.63
O 0.42 2.09 -2.60
C -0.46 3.82 -3.89
C 1.19 1.50 -1.64
SMILES: CNCC(=O)COC(=O)c1nc(Cl)cc(OC(=O)c2ccsc2)n1

28
C9H17NO
H 2.25 -2.58 -2.76
H -3.17 2.50 -0.76
H -2.01 3.26 0.37
H -0.47 -1.16 -0.64
C -2.40 2.31 -0.02
O -1.44 0.94 -1.70
H 0.06 -2.24 1.48
H -1.58 -0.39 1.54
C 0.04 1.40 0.12
H 0.85 1.37 2.09
C -0.57 -0.22 1.94
C 0.39 -1.22 1.31
C 1.59 -1.81 -2.34
C -0.12 1.20 1.63
H 0.49 2.39 -0.04
H -0.63 -0.37 3.02
H 0.61 -1.93 -2.79
H 2.49 -1.75 -0.38
N 0.94 0.40 -0.42
H -0.81 1.93 2.04
C 1.51 -1.93 -0.83
H 1.38 -1.11 1.76
H -2.84 1.78 0.82
C 0.51 -0.98 -0.19
H 1.22 -2.95 -0.56
C -1.30 1.48 -0.63
H 1.01 0.55 -1.42
H 1.99 -0.85 -2.65
SMILES: CC[C@H]1CCC[C@H](C(C)=O)N1

24
C12H10O2
C 0.17 -1.06 -0.22
C -3.23 1.44 -1.08
C 3.05 -2.15 0.85
H -4.08 2.07 -1.29
H -3.95 0.85 0.86
C 1.25 -0.29 0.48
H -2.00 -0.60 1.34
H 0.57 -1.49 -1.14
C -2.21 1.31 -2.01
C 3.16 0.26 1.51
H 4.05 -2.29 1.28
C 2.52 -0.80 0.94
H 4.12 0.35 1.99
H -0.12 -1.91 0.40
C -1.12 0.49 -1.74
C -3.15 0.75 0.13
O 2.41 1.37 1.45
H -0.33 0.38 -2.47
H 0.53 1.81 0.68
C -1.03 -0.21 -0.53
C -2.06 -0.06 0.40
O 2.47 -3.08 0.33
H -2.27 1.83 -2.95
C 1.25 1.02 0.81
SMILES: O=Cc1cocc1Cc1ccccc1

17
C6H7N3O
C -0.22 -1.20 -1.41
C -0.17 1.17 -1.10
H -0.50 0.20 -3.00
H -0.37 3.19 -0.92
H 0.64 -2.22 3.41
H 0.20 1.71 0.98
C -0.32 0.07 -1.94
C 0.40 -0.65 2.14
H -0.67 2.60 -2.47
H -0.34 -2.07 -2.05
N 0.00 -1.46 -0.12
H 0.34 -2.64 1.73
N 0.45 -1.96 2.46
N -0.20 2.46 -1.59
C 0.14 -0.39 0.68
C 0.07 0.92 0.25
O 0.54 0.26 2.94
SMILES: NC(=O)c1cc(N)ccn1

23
C6H11NO5
H -0.24 -1.72 2.72
C -0.36 1.25 0.10
H 0.41 1.99 0.27
H -1.12 -0.46 3.58
H 0.13 -1.55 -0.44
O 2.36 -1.41 0.71
H 0.26 2.25 -2.13
H -2.01 -1.84 2.87
O -1.27 0.14 -1.87
C -0.07 0.47 -1.19
O -2.21 -0.58 0.65
H 1.01 -1.21 -1.92
H 2.26 0.97 -1.11
H -1.33 1.74 0.01
C 0.74 -0.80 -0.94
H 0.71 0.94 -2.99
O 2.74 0.46 -0.43
H -1.87 -0.23 -1.21
O -0.33 0.46 1.29
N 0.71 1.34 -2.05
C -1.18 -1.16 2.75
C 2.01 -0.63 -0.13
C -1.33 -0.42 1.46
SMILES: CC(=O)OC[C@](N)(O)CC(=O)O